Heats of reaction, computed (isolated molecules, 298.15 K, ±0.6 kcal/mol):

| reaction | type | heat of reaction (kcal/mol) | Gibbs energy of reaction (kcal/mol) | log10 K |
| --- | --- | --- | --- | --- |
| COC(=O)CCCCCN + water, O ⇌ NCCCCCC(=O)O + methanol, CO | reverse of the esterification with methanol | 4.8 | 3.4 | -2.5 |
| O=S(=O)(NCO)C(F)Cl + hydrogen chloride, Cl ⇌ O=S(=O)(CF)NCO + chlorine, ClCl | reverse of the chlorination of a saturated carbon | 24.1 | 23.8 | -17.5 |
| FC(Cl)C1C2CC21 + hydrogen chloride, Cl ⇌ FCC1C2CC12 + chlorine, ClCl | reverse of the chlorination of a saturated carbon | 31.1 | 30.5 | -22.3 |
| C=NC(=O)CCCC ⇌ C=NC(=O)CC1CC1 + hydrogen, [H][H] | reverse of the opening of the three-membered ring with hydrogen | 36.8 | 28.9 | -21.2 |
| NC(=O)C1CC=CCC1C[N+](=O)[O-] ⇌ NC(=O)C=CC[N+](=O)[O-] + 1,3-butadiene, C=CC=C | reverse of the Diels-Alder reaction with 1,3-butadiene | 42.4 | 26.6 | -19.5 |
| CCC(C)(C)C(O)OC ⇌ CCC(C)(C)C=O + methanol, CO | reverse of the addition of methanol to the carbonyl group | 10.8 | -2.5 | 1.8 |
| NC1(Cl)CCO1 + hydrogen chloride, Cl ⇌ NC1CCO1 + chlorine, ClCl | reverse of the chlorination of a saturated carbon | 33.5 | 32.9 | -24.1 |
| [SiH3]C(Br)CC1CCC1 ⇌ [SiH3]C=CC1CCC1 + hydrogen bromide, Br | reverse of the addition of hydrogen bromide to the C=C bond | 15.1 | 4.0 | -2.9 |
| C#CCC(SC#N)C(C)O ⇌ C#CCC(C=C)SC#N + water, O | reverse of the addition of water to the C=C bond | 12.9 | 1.1 | -0.8 |
| formaldehyde, C=O + CCNS(=O)(=O)CS ⇌ O=CCNS(=O)(=O)CS + methane, C | reverse of the exchange of groups with methane | -9.3 | -7.7 | 5.7 |
| CC(O)CC1C=C1 ⇌ CC(=O)CC1C=C1 + hydrogen, [H][H] | reverse of the hydrogenation of the C=O bond | 14.2 | 4.5 | -3.3 |
| hydrogen cyanide, C#N + Cc1csc(Br)n1 ⇌ N#Cc1csc(Br)n1 + methane, C | reverse of the exchange of groups with methane | -3.0 | -2.4 | 1.8 |